**Calculated proton affinities (gas phase, 298.15 K, ±0.6 kcal/mol)**

**C#CC1(CO)CC2CNC(S(N)(=O)=O)CC21**

ion formed                            atom  proton affinity (kcal/mol)
C#CC1(CO)CC2C[NH2+]C(S(N)(=O)=O)CC21  N     225.5

**NCCC=Cc1cccc(C(F)(F)F)c1**

ion formed                     atom  proton affinity (kcal/mol)
[NH3+]CCC=Cc1cccc(C(F)(F)F)c1  N     220.9

**C#Cc1cc(C(=O)O)nc(C#N)n1**

ion formed                    atom  proton affinity (kcal/mol)
C#Cc1cc(C(=O)O)[nH+]c(C#N)n1  N     200.5
C#Cc1cc(C(=O)O)nc(C#N)[nH+]1  N     196.9
C#Cc1cc(C(O)=[OH+])nc(C#N)n1  O     186.8
C#Cc1cc(C(=O)O)nc(C#[NH+])n1  N     184.7